Geometry, calculated (gas phase, Å, at the energy minimum)

CCO[C@@H]1CCC[C@@H](NC(=O)[C@H]2CCC[C@H]3CS[C@H](O)C[C@@H]32)C1, C18H31NO3S

Rotational constants (GHz): 0.372, 0.117, 0.096

54
CCO[C@@H]1CCC[C@@H](NC(=O)[C@H]2CCC[C@H]3CS[C@H](O)C[C@@H]32)C1 C18H31NO3S
H -1.73 0.21 -1.44
H 4.12 -0.44 3.77
H 6.14 0.32 -0.51
C 3.03 0.05 -2.43
S 4.70 0.78 -2.31
H 3.74 1.10 3.02
H -4.60 -0.16 1.55
H -5.07 3.08 -2.90
N -0.58 0.43 0.97
H -1.61 -1.42 -0.78
H 2.91 0.33 -4.34
C -3.64 -0.74 -0.99
H 1.74 1.21 1.35
H -3.19 1.65 -2.17
H 2.33 -1.55 2.46
H -6.21 2.07 -2.00
H 1.19 -0.01 -1.40
H 5.18 -1.11 -0.90
C -2.57 -0.83 1.75
C 5.14 -0.03 -0.75
H -4.45 -1.78 2.20
H -3.73 -1.20 -1.98
H 3.16 -1.03 -2.50
O -4.40 0.47 -0.98
C 1.81 0.12 1.25
H 1.66 -0.21 3.38
H -5.00 3.02 -1.13
O 2.39 0.56 -3.57
C 4.17 0.31 0.38
C -4.04 -1.09 1.46
H -2.01 -1.77 1.74
C -1.98 0.10 0.70
H -3.75 -2.63 -0.02
C 3.75 0.02 2.85
H -4.40 0.68 -3.02
C 0.44 -0.46 0.96
H 4.14 1.40 0.49
C -4.24 -1.65 0.06
H -5.30 -1.79 -0.16
H -2.52 1.05 0.75
H -2.44 -0.39 2.74
H 4.76 -1.38 1.58
H 2.11 1.48 -1.16
H -0.35 1.39 1.14
H 5.69 0.08 1.90
C -4.22 1.28 -2.12
O 0.29 -1.65 0.75
C 2.19 0.39 -1.22
C 4.68 -0.29 1.69
C 2.75 -0.19 0.08
C -5.18 2.43 -2.03
C -2.16 -0.48 -0.70
C 2.34 -0.47 2.56
H 2.79 -1.28 -0.02

CCO[C@@]1(N)SCCN1[C@@H](C)c1c[nH]cn1, C10H18N4OS

Rotational constants (GHz): 0.709, 0.414, 0.343

34
CCO[C@@]1(N)SCCN1[C@@H](C)c1c[nH]cn1 C10H18N4OS
C -2.77 1.53 -0.02
C 0.85 -2.33 2.12
H -0.35 -3.23 -2.21
C -0.42 1.21 -1.26
H 0.00 -2.04 -3.46
H 2.76 -1.08 -0.16
H 2.40 -3.30 1.05
N 1.87 -2.46 1.22
H 0.61 2.07 -2.76
H 1.60 1.35 0.15
H -0.48 -1.43 -0.51
N 0.48 2.21 -1.77
H -1.63 -1.11 -1.82
N 0.37 -1.11 2.12
N -0.44 1.28 0.17
C 0.84 1.02 0.86
H -1.81 -0.26 0.73
C 2.03 -1.24 0.61
C -0.57 -1.20 -1.57
H 1.92 1.77 2.56
H 0.08 3.12 -1.61
H -2.87 2.56 0.30
H -3.73 1.02 0.07
S -2.20 1.47 -1.74
H -1.70 1.11 1.82
O 0.09 0.03 -1.86
H 1.16 -2.32 -2.16
H 0.20 1.56 2.86
C -1.68 0.82 0.77
C 1.10 -0.42 1.17
C 0.93 1.88 2.12
H 0.52 -3.14 2.74
H 0.76 2.92 1.87
C 0.10 -2.26 -2.40